Relaxed molecules: calculated positions (Å); atoms in no particular order

atom x y z
H1 1.487 -0.785 -0.035
C2 -1.125 0.625 -3.790
S3 1.782 -2.084 2.480
O4 -0.960 1.031 1.184
N5 -1.501 1.037 -6.322
C6 -0.466 -0.035 0.407
H7 -1.919 1.013 1.107
C8 1.386 0.332 3.194
C9 1.952 -1.707 4.141
H10 2.223 -2.473 4.846
H11 1.149 1.384 3.163
C12 1.385 -0.456 2.075
H13 -0.791 -1.460 1.654
C14 -0.732 0.188 -1.069
C15 1.714 -0.383 4.378
H16 -1.027 -1.886 -1.517
H17 -1.377 -1.500 -3.942
H18 -0.838 2.706 -3.345
C19 -0.978 -0.887 -1.922
C20 -0.679 1.481 -1.586
C21 -1.178 -0.671 -3.278
H22 1.774 0.064 5.358
C23 -1.333 0.852 -5.191
C24 -0.874 1.705 -2.941
O25 -1.086 -1.237 0.764
C26 1.049 -0.076 0.667
H27 -0.495 2.312 -0.921
H28 1.454 0.910 0.440

Bonds of each atom but hydrogen, with their lengths:
C2: C21 1.394, C23 1.434, C24 1.396
S3: C9 1.712, C12 1.724
O4: C6 1.409, H7 0.962
N5: C23 1.158
C6: O4 1.409, C14 1.516, O25 1.399, C26 1.538
C8: H11 1.079, C12 1.369, C15 1.422
C9: S3 1.712, H10 1.076, C15 1.366
C12: S3 1.724, C8 1.369, C26 1.497
C14: C6 1.516, C19 1.394, C20 1.394
C15: C8 1.422, C9 1.366, H22 1.079
C19: C14 1.394, H16 1.079, C21 1.388
C20: C14 1.394, C24 1.387, H27 1.080
C21: C2 1.394, H17 1.081, C19 1.388
C23: C2 1.434, N5 1.158
C24: C2 1.396, H18 1.080, C20 1.387
O25: C6 1.399, H13 0.964
C26: H1 1.090, C6 1.538, C12 1.497, H28 1.090

Triple bond: N5#C23
Aromatic bonds: C2:C21, C2:C24, S3:C9, S3:C12, C8:C12, C8:C15, C9:C15, C14:C19, C14:C20, C19:C21, C20:C24

SMILES: N#Cc1ccc(C(O)(O)Cc2cccs2)cc1

Atoms in the order of the SMILES: N5, C23, C2, C21, C19, C14, C6, O25, O4, C26, C12, C8, C15, C9, S3, C20, C24


atom x y z
C1 -0.932 -1.083 -1.245
H2 -1.933 0.829 -0.625
H3 -1.906 -1.452 -1.558
H4 0.147 -0.967 -3.222
C5 -0.162 0.750 -1.945
C6 -0.219 0.525 0.581
H7 0.672 0.270 3.662
C8 -0.947 0.371 -0.660
H9 2.173 0.227 2.734
O10 -0.350 -2.080 -0.486
O11 0.237 1.770 -2.430
H12 1.379 1.768 3.053
C13 1.206 0.718 2.826
H14 0.325 -1.676 0.071
C15 0.438 0.588 1.593
N16 -0.132 -0.558 -2.346

Bonds of each atom but hydrogen, with their lengths:
C1: H3 1.088, C8 1.567, O10 1.382, N16 1.459
C5: C8 1.553, O11 1.198, N16 1.368
C6: C8 1.447, C15 1.208
C8: C1 1.567, H2 1.088, C5 1.553, C6 1.447
O10: C1 1.382, H14 0.964
O11: C5 1.198
C13: H7 1.088, H9 1.088, H12 1.088, C15 1.458
C15: C6 1.208, C13 1.458
N16: C1 1.459, H4 1.006, C5 1.368

Double bond: C5=O11
Triple bond: C6#C15

SMILES: CC#C[C@H]1C(=O)N[C@H]1O

Atoms in the order of the SMILES: C13, C15, C6, C8, C5, O11, N16, C1, O10


atom x y z
C1 1.593 -1.038 0.089
H2 0.436 0.084 -1.397
H3 -2.421 2.048 0.571
H4 -3.394 0.011 -0.200
H5 1.854 -1.846 -0.594
Si6 -2.179 0.847 -0.253
H7 2.560 0.964 0.906
C8 0.384 -0.306 -0.386
H9 1.435 -1.461 1.077
S10 3.069 0.028 0.096
H11 -1.923 1.254 -1.649
C12 -0.706 -0.092 0.364
H13 -0.704 -0.492 1.375

Bonds of each atom but hydrogen, with their lengths:
C1: H5 1.090, C8 1.491, H9 1.086, S10 1.821
Si6: H3 1.476, H4 1.476, H11 1.476, C12 1.853
C8: C1 1.491, H2 1.085, C12 1.340
S10: C1 1.821, H7 1.338
C12: Si6 1.853, C8 1.340, H13 1.087

Double bond: C8=C12

SMILES: [SiH3]/C=C/CS

Atoms in the order of the SMILES: Si6, C12, C8, C1, S10


atom x y z
H1 -1.776 -1.151 -1.269
H2 -0.470 1.898 2.394
H3 -1.066 1.605 0.753
C4 -0.680 1.128 1.654
C5 1.731 0.568 1.923
H6 -1.957 -0.546 -3.511
H7 2.596 -0.035 1.691
C8 0.552 0.327 1.352
O9 1.515 -1.609 0.339
H10 -1.473 0.486 2.041
C11 0.360 -0.775 0.342
H12 0.849 0.431 -1.442
H13 1.467 -2.138 -0.460
H14 -0.641 0.476 -3.442
C15 0.091 -0.225 -1.024
N16 -1.394 0.049 -2.928
H17 1.840 1.373 2.638
H18 -0.517 -1.361 0.653
C19 -1.027 -0.501 -1.705

Bonds of each atom but hydrogen, with their lengths:
C4: H2 1.088, H3 1.090, C8 1.500, H10 1.091
C5: H7 1.080, C8 1.332, H17 1.082
C8: C4 1.500, C5 1.332, C11 1.507
O9: C11 1.425, H13 0.959
C11: C8 1.507, O9 1.425, C15 1.497, H18 1.100
C15: C11 1.497, H12 1.086, C19 1.338
N16: H6 1.005, H14 1.007, C19 1.390
C19: H1 1.083, C15 1.338, N16 1.390

Double bonds: C5=C8, C15=C19

SMILES: C=C(C)[C@H](O)/C=C/N

Atoms in the order of the SMILES: C5, C8, C4, C11, O9, C15, C19, N16


atom x y z
C1 0.252 0.768 0.374
C2 0.973 -1.686 -1.315
N3 -3.716 1.610 1.595
H4 2.366 0.766 0.702
O5 3.229 -1.236 -0.592
C6 -0.158 0.515 1.685
H7 1.638 -1.578 0.679
C8 1.654 0.441 -0.057
H9 2.487 -0.945 -2.943
O10 -4.007 1.388 2.761
C11 1.869 -1.051 -0.255
H12 -1.783 0.602 3.106
C13 -0.669 1.302 -0.528
C14 -1.973 1.581 -0.138
H15 -0.077 -1.540 -1.053
C16 -1.455 0.787 2.096
H17 0.550 0.111 2.397
C18 -2.342 1.315 1.171
H19 0.989 -3.462 -2.102
O20 1.316 -3.060 -1.294
H21 -2.695 1.997 -0.822
H22 3.351 -2.181 -0.730
O23 -4.483 2.058 0.757
H24 -0.361 1.500 -1.546
H25 1.898 0.955 -0.985
S26 1.147 -0.958 -2.963

Bonds of each atom but hydrogen, with their lengths:
C1: C6 1.397, C8 1.503, C13 1.395
C2: C11 1.526, H15 1.092, O20 1.416, S26 1.810
N3: O10 1.222, C18 1.468, O23 1.221
O5: C11 1.413, H22 0.963
C6: C1 1.397, C16 1.387, H17 1.082
C8: C1 1.503, H4 1.090, C11 1.520, H25 1.089
O10: N3 1.222
C11: C2 1.526, O5 1.413, H7 1.097, C8 1.520
C13: C1 1.395, C14 1.389, H24 1.082
C14: C13 1.389, C18 1.386, H21 1.078
C16: C6 1.387, H12 1.078, C18 1.386
C18: N3 1.468, C14 1.386, C16 1.386
O20: C2 1.416, H19 0.960
O23: N3 1.221
S26: C2 1.810, H9 1.340

Double bond: N3=O23
Aromatic bonds: C1:C6, C1:C13, C6:C16, C13:C14, C14:C18, C16:C18

SMILES: O=[N+]([O-])c1ccc(C[C@H](O)[C@H](O)S)cc1

Atoms in the order of the SMILES: O23, N3, O10, C18, C14, C13, C1, C8, C11, O5, C2, O20, S26, C6, C16


atom x y z
C1 -1.217 -1.266 0.341
H2 1.019 2.285 -3.250
H3 0.171 1.482 3.456
H4 -0.496 2.157 -2.345
O5 0.228 -1.974 2.116
C6 0.335 0.435 3.231
H7 -0.542 -3.036 0.546
C8 -0.691 -0.296 -0.678
C9 -0.412 -1.080 1.623
N10 1.768 2.271 -0.177
H11 -0.801 0.747 -0.410
H12 1.376 0.255 2.980
O13 -0.493 0.159 2.087
H14 0.040 -0.195 4.064
C15 0.524 1.778 -2.426
H16 0.011 -1.717 -2.063
C17 0.493 0.281 -2.770
O18 -1.135 -2.593 -0.076
C19 1.225 2.065 -1.176
H20 -2.256 -1.005 0.570
O21 0.937 -0.083 -3.835
C22 -0.083 -0.671 -1.807

Bonds of each atom but hydrogen, with their lengths:
C1: C8 1.502, C9 1.525, O18 1.393, H20 1.095
O5: C9 1.205
C6: H3 1.083, H12 1.086, O13 1.439, H14 1.085
C8: C1 1.502, H11 1.082, C22 1.336
C9: C1 1.525, O5 1.205, O13 1.326
N10: C19 1.156
O13: C6 1.439, C9 1.326
C15: H2 1.087, H4 1.091, C17 1.536, C19 1.462
C17: C15 1.536, O21 1.210, C22 1.472
O18: C1 1.393, H7 0.967
C19: N10 1.156, C15 1.462
O21: C17 1.210
C22: C8 1.336, H16 1.081, C17 1.472

Double bonds: O5=C9, C8=C22, C17=O21
Triple bond: N10#C19

SMILES: COC(=O)[C@H](O)/C=C/C(=O)CC#N

Atoms in the order of the SMILES: C6, O13, C9, O5, C1, O18, C8, C22, C17, O21, C15, C19, N10


atom x y z
C1 -1.376 -3.078 0.207
H2 -2.710 1.852 -0.389
C3 -1.715 1.455 -0.225
H4 -1.425 1.527 1.882
C5 -1.219 0.567 -1.087
H6 -0.316 -1.581 -2.414
C7 0.508 1.548 0.916
C8 -0.964 1.940 0.979
C9 0.660 0.094 0.480
C10 2.072 -0.426 0.674
C11 -0.712 -2.394 -0.532
H12 -1.061 3.024 1.060
H13 1.107 -1.942 -1.465
H14 0.981 1.698 1.888
H15 -1.969 -3.684 0.845
H16 1.032 2.188 0.203
H17 2.408 -0.248 1.692
C18 0.094 -1.541 -1.403
Cl19 3.266 0.385 -0.391
H20 0.035 -0.526 1.135
H21 0.832 0.433 -1.624
C22 0.136 -0.073 -0.947
H23 -1.810 0.270 -1.946
H24 2.147 -1.489 0.461

Bonds of each atom but hydrogen, with their lengths:
C1: C11 1.206, H15 1.061
C3: H2 1.084, C5 1.333, C8 1.500
C5: C3 1.333, C22 1.505, H23 1.084
C7: C8 1.525, C9 1.526, H14 1.091, H16 1.092
C8: C3 1.500, H4 1.095, C7 1.525, H12 1.091
C9: C7 1.526, C10 1.517, H20 1.097, C22 1.529
C10: C9 1.517, H17 1.087, Cl19 1.794, H24 1.087
C11: C1 1.206, C18 1.461
C18: H6 1.092, C11 1.461, H13 1.091, C22 1.538
Cl19: C10 1.794
C22: C5 1.505, C9 1.529, C18 1.538, H21 1.095

Double bond: C3=C5
Triple bond: C1#C11

SMILES: C#CC[C@H]1C=CCC[C@@H]1CCl

Atoms in the order of the SMILES: C1, C11, C18, C22, C5, C3, C8, C7, C9, C10, Cl19


atom x y z
C1 -1.648 -1.886 -0.069
H2 -2.704 -1.674 0.094
H3 -0.717 1.195 -1.419
H4 -1.542 -2.127 -2.812
H5 -1.276 -0.423 -3.192
H6 -1.560 -2.909 -0.436
H7 3.242 1.131 -0.486
C8 1.698 -1.174 1.272
H9 1.177 -1.531 2.162
O10 -2.874 1.959 -1.112
N11 -2.608 0.909 -0.576
C12 -1.697 -1.110 -2.456
H13 -0.758 1.947 0.905
C14 1.819 1.642 2.388
H15 1.308 1.328 3.300
H16 0.014 -1.126 -1.183
H17 -1.138 -1.833 0.891
Si18 1.277 0.614 0.924
H19 1.912 2.230 -0.847
C20 -0.579 0.883 0.716
H21 2.892 1.540 2.557
H22 -1.121 0.342 1.496
H23 -2.772 -0.935 -2.408
C24 -1.163 0.549 -0.657
H25 1.441 -1.837 0.446
C26 2.161 1.192 -0.617
H27 1.899 0.588 -1.487
H28 2.769 -1.273 1.456
C29 -1.055 -0.916 -1.086
H30 1.604 2.699 2.233

Bonds of each atom but hydrogen, with their lengths:
C1: H2 1.089, H6 1.090, H17 1.088, C29 1.525
C8: H9 1.091, Si18 1.870, H25 1.090, H28 1.091
O10: N11 1.209
N11: O10 1.209, C24 1.491
C12: H4 1.089, H5 1.091, H23 1.090, C29 1.525
C14: H15 1.092, Si18 1.869, H21 1.091, H30 1.090
Si18: C8 1.870, C14 1.869, C20 1.887, C26 1.868
C20: H13 1.095, Si18 1.887, H22 1.093, C24 1.529
C24: H3 1.094, N11 1.491, C20 1.529, C29 1.530
C26: H7 1.091, Si18 1.868, H19 1.092, H27 1.091
C29: C1 1.525, C12 1.525, H16 1.094, C24 1.530

Double bond: O10=N11

SMILES: CC(C)[C@H](C[Si](C)(C)C)N=O

Atoms in the order of the SMILES: C12, C29, C1, C24, C20, Si18, C8, C14, C26, N11, O10